Computed positions (Å) and forces (eV/Å, ±0.009), one bond to hydrogen stretched or pressed. Atoms in the order of the SMILES, hydrogens last

| molecule | bond | relaxed length (Å) | length (Å) | force on H, away from its neighbour (eV/Å) | energy above the relaxed shape (eV) |
| --- | --- | --- | --- | --- | --- |
| CO[C@](O)(CCF)B(O)O | C1–H11 | 1.090 | 0.959 | 6.346 | 0.364 |
| CP(C)CO/C=C/C(F)F | C8–H21 | 1.090 | 0.960 | 6.306 | 0.358 |
| C=C[C@H](CC#N)S/C=C/[SiH3] | Si10–H19 | 1.476 | 1.358 | 2.821 | 0.153 |
| COCC(=C=O)COC(C)=O | C1–H13 | 1.094 | 0.962 | 6.274 | 0.362 |
| CO/C(C[SiH3])=N\C[SiH3] | C4–H13 | 1.093 | 1.312 | -3.855 | 0.517 |
| O=C(Cc1cccs1)O/N=C/CCl | C3–H14 | 1.089 | 1.002 | 3.750 | 0.151 |
| CC[C@H](CC=O)[S@@](C)=O | C2–H13 | 1.093 | 0.961 | 6.244 | 0.360 |

## CO[C@](O)(CCF)B(O)O

| atom | x (Å) | y (Å) | z (Å) | Fx (eV/Å) | Fy (eV/Å) | Fz (eV/Å) |
| --- | --- | --- | --- | --- | --- | --- |
| C1 | 2.212 | 0.292 | 0.388 | -1.719 | 3.507 | 4.592 |
| O2 | 0.919 | 0.810 | 0.135 | -0.188 | 0.071 | 0.014 |
| C3 | -0.060 | -0.188 | -0.085 | -0.001 | 0.084 | 0.017 |
| O4 | 0.208 | -0.902 | -1.284 | 0.033 | -0.032 | -0.010 |
| C5 | -1.387 | 0.565 | -0.164 | 0.012 | -0.032 | -0.002 |
| C6 | -1.374 | 1.711 | -1.144 | -0.033 | -0.005 | -0.013 |
| F7 | -1.157 | 1.226 | -2.445 | 0.006 | -0.001 | 0.000 |
| B8 | -0.080 | -1.304 | 1.068 | -0.001 | -0.017 | 0.011 |
| O9 | 0.148 | -2.605 | 0.767 | -0.009 | 0.013 | 0.040 |
| O10 | -0.345 | -0.918 | 2.341 | -0.001 | -0.021 | 0.024 |
| H11 | 2.505 | -0.273 | -0.330 | 1.899 | -3.728 | -4.772 |
| H12 | 2.235 | -0.270 | 1.326 | -0.014 | 0.075 | 0.069 |
| H13 | 2.879 | 1.143 | 0.474 | -0.019 | 0.046 | 0.086 |
| H14 | -0.005 | -0.329 | -2.029 | -0.001 | 0.004 | -0.001 |
| H15 | -1.608 | 0.972 | 0.824 | 0.000 | -0.003 | -0.006 |
| H16 | -2.180 | -0.137 | -0.425 | 0.012 | 0.010 | 0.004 |
| H17 | -2.330 | 2.229 | -1.160 | 0.005 | -0.003 | 0.005 |
| H18 | -0.570 | 2.408 | -0.930 | 0.016 | 0.016 | 0.007 |
| H19 | 0.296 | -2.688 | -0.180 | 0.000 | -0.006 | -0.041 |
| H20 | -0.345 | -1.661 | 2.950 | 0.003 | 0.022 | -0.024 |

## CP(C)CO/C=C/C(F)F

| atom | x (Å) | y (Å) | z (Å) | Fx (eV/Å) | Fy (eV/Å) | Fz (eV/Å) |
| --- | --- | --- | --- | --- | --- | --- |
| C1 | -1.667 | 1.180 | -2.144 | -0.029 | -0.006 | -0.024 |
| P2 | -0.832 | -0.449 | -2.249 | 0.014 | 0.005 | -0.003 |
| C3 | 0.822 | 0.078 | -2.844 | -0.026 | -0.014 | -0.033 |
| C4 | -0.440 | -0.696 | -0.467 | -0.019 | -0.011 | 0.011 |
| O5 | 0.224 | 0.436 | 0.096 | 0.010 | 0.019 | 0.009 |
| C6 | 0.550 | 0.346 | 1.397 | 0.010 | -0.018 | 0.031 |
| C7 | 0.328 | -0.674 | 2.232 | -0.053 | -0.067 | -0.058 |
| C8 | 0.773 | -0.564 | 3.636 | -2.730 | -5.180 | -1.384 |
| F9 | 1.638 | -1.571 | 3.949 | 0.090 | -0.158 | 0.016 |
| F10 | -0.281 | -0.702 | 4.491 | -0.155 | -0.044 | 0.086 |
| H11 | -2.625 | 1.064 | -1.638 | 0.010 | 0.007 | -0.006 |
| H12 | -1.865 | 1.540 | -3.154 | 0.011 | -0.009 | 0.024 |
| H13 | -1.064 | 1.913 | -1.611 | 0.003 | 0.009 | 0.003 |
| H14 | 0.740 | 0.382 | -3.887 | -0.002 | -0.005 | 0.021 |
| H15 | 1.511 | -0.764 | -2.795 | 0.004 | -0.002 | -0.003 |
| H16 | 1.218 | 0.904 | -2.258 | 0.018 | 0.021 | 0.013 |
| H17 | 0.194 | -1.581 | -0.364 | 0.005 | -0.007 | -0.004 |
| H18 | -1.372 | -0.882 | 0.075 | 0.003 | 0.001 | -0.002 |
| H19 | 1.050 | 1.246 | 1.730 | -0.005 | 0.002 | -0.007 |
| H20 | -0.166 | -1.589 | 1.946 | -0.008 | -0.009 | -0.016 |
| H21 | 1.207 | 0.269 | 3.835 | 2.848 | 5.467 | 1.328 |

## C=C[C@H](CC#N)S/C=C/[SiH3]

| atom | x (Å) | y (Å) | z (Å) | Fx (eV/Å) | Fy (eV/Å) | Fz (eV/Å) |
| --- | --- | --- | --- | --- | --- | --- |
| C1 | -0.150 | 2.232 | -0.838 | -0.036 | 0.010 | 0.010 |
| C2 | 0.835 | 1.346 | -0.702 | 0.011 | -0.005 | 0.013 |
| C3 | 1.128 | 0.638 | 0.578 | 0.023 | -0.019 | -0.011 |
| C4 | 2.561 | 0.893 | 1.065 | 0.001 | 0.031 | 0.009 |
| C5 | 2.764 | 2.309 | 1.370 | -0.011 | -0.100 | -0.014 |
| N6 | 2.898 | 3.429 | 1.618 | 0.014 | 0.079 | 0.016 |
| S7 | 0.993 | -1.172 | 0.386 | 0.017 | 0.022 | 0.002 |
| C8 | -0.696 | -1.316 | -0.039 | -0.032 | -0.056 | -0.006 |
| C9 | -1.310 | -2.488 | -0.258 | 0.035 | -0.043 | 0.006 |
| Si10 | -3.104 | -2.559 | -0.703 | 0.948 | -2.517 | 0.016 |
| H11 | -0.793 | 2.487 | -0.006 | 0.011 | -0.001 | -0.008 |
| H12 | -0.330 | 2.730 | -1.779 | 0.001 | 0.005 | -0.010 |
| H13 | 1.474 | 1.097 | -1.542 | 0.006 | -0.004 | -0.001 |
| H14 | 0.428 | 0.952 | 1.352 | -0.013 | 0.005 | 0.010 |
| H15 | 2.764 | 0.310 | 1.963 | -0.004 | -0.007 | -0.003 |
| H16 | 3.276 | 0.590 | 0.301 | -0.002 | -0.002 | -0.008 |
| H17 | -1.224 | -0.373 | -0.125 | -0.001 | 0.024 | -0.004 |
| H18 | -0.728 | -3.401 | -0.169 | 0.018 | 0.011 | 0.005 |
| H19 | -3.585 | -1.289 | -0.704 | -1.005 | 2.636 | -0.006 |
| H20 | -3.859 | -3.372 | 0.272 | 0.008 | -0.029 | 0.004 |
| H21 | -3.301 | -3.159 | -2.037 | 0.012 | -0.041 | -0.020 |

## COCC(=C=O)COC(C)=O

| atom | x (Å) | y (Å) | z (Å) | Fx (eV/Å) | Fy (eV/Å) | Fz (eV/Å) |
| --- | --- | --- | --- | --- | --- | --- |
| C1 | 1.276 | -1.946 | 0.843 | -2.835 | -0.655 | 5.170 |
| O2 | 0.399 | -0.855 | 1.036 | -0.142 | 0.124 | 0.082 |
| C3 | 1.119 | 0.364 | 1.107 | 0.004 | -0.024 | -0.014 |
| C4 | 0.166 | 1.510 | 0.978 | -0.022 | 0.026 | 0.013 |
| C5 | -0.301 | 2.087 | 2.069 | 0.032 | -0.029 | -0.049 |
| O6 | -0.679 | 2.621 | 3.027 | -0.010 | 0.011 | 0.013 |
| C7 | -0.387 | 1.913 | -0.354 | 0.007 | -0.010 | 0.018 |
| O8 | -1.284 | 0.916 | -0.878 | 0.016 | -0.018 | -0.020 |
| C9 | -0.704 | -0.079 | -1.579 | 0.010 | 0.033 | 0.017 |
| C10 | -1.695 | -1.156 | -1.890 | 0.014 | -0.038 | -0.022 |
| O11 | 0.461 | -0.094 | -1.888 | -0.019 | -0.001 | 0.002 |
| H12 | 2.001 | -2.020 | 1.658 | -0.051 | -0.033 | 0.109 |
| H13 | 1.748 | -1.858 | 0.009 | 3.053 | 0.595 | -5.449 |
| H14 | 0.670 | -2.846 | 0.823 | -0.034 | -0.019 | 0.094 |
| H15 | 1.836 | 0.414 | 0.282 | 0.003 | 0.015 | 0.009 |
| H16 | 1.672 | 0.413 | 2.051 | -0.001 | 0.000 | 0.004 |
| H17 | 0.422 | 2.060 | -1.067 | -0.010 | 0.002 | 0.001 |
| H18 | -0.982 | 2.818 | -0.280 | 0.007 | -0.001 | 0.004 |
| H19 | -1.813 | -1.762 | -0.993 | -0.005 | 0.002 | 0.004 |
| H20 | -1.319 | -1.775 | -2.698 | -0.010 | 0.013 | 0.016 |
| H21 | -2.663 | -0.733 | -2.141 | -0.005 | 0.008 | -0.003 |

## CO/C(C[SiH3])=N\C[SiH3]

| atom | x (Å) | y (Å) | z (Å) | Fx (eV/Å) | Fy (eV/Å) | Fz (eV/Å) |
| --- | --- | --- | --- | --- | --- | --- |
| C1 | 0.655 | 0.925 | -2.409 | 0.004 | 0.008 | -0.011 |
| O2 | -0.217 | 0.299 | -1.477 | 0.017 | 0.007 | 0.005 |
| C3 | 0.300 | -0.184 | -0.314 | 0.119 | -0.057 | -0.213 |
| C4 | 1.753 | -0.015 | -0.004 | 1.831 | -1.468 | -2.253 |
| Si5 | 2.144 | -0.790 | 1.667 | 0.093 | -0.106 | -0.105 |
| N6 | -0.445 | -0.782 | 0.523 | 0.040 | -0.014 | 0.008 |
| C7 | -1.863 | -0.921 | 0.230 | 0.013 | 0.030 | 0.010 |
| Si8 | -2.790 | 0.553 | 0.943 | -0.011 | -0.003 | -0.006 |
| H9 | 1.411 | 0.232 | -2.775 | -0.015 | 0.017 | 0.010 |
| H10 | 1.139 | 1.799 | -1.975 | -0.002 | -0.014 | -0.006 |
| H11 | 0.025 | 1.238 | -3.234 | -0.022 | 0.004 | -0.004 |
| H12 | 2.023 | 1.044 | 0.013 | 0.122 | -0.073 | -0.182 |
| H13 | 2.498 | -0.568 | -0.931 | -2.184 | 1.637 | 2.722 |
| H14 | 1.889 | -2.238 | 1.663 | -0.001 | 0.009 | 0.007 |
| H15 | 1.418 | -0.118 | 2.755 | -0.014 | 0.025 | -0.004 |
| H16 | 3.594 | -0.580 | 1.886 | -0.003 | 0.007 | 0.010 |
| H17 | -2.224 | -1.825 | 0.721 | -0.001 | -0.013 | 0.002 |
| H18 | -2.072 | -1.005 | -0.839 | 0.007 | 0.005 | 0.008 |
| H19 | -2.243 | 1.805 | 0.385 | 0.005 | 0.003 | -0.004 |
| H20 | -2.641 | 0.579 | 2.410 | 0.002 | 0.001 | 0.003 |
| H21 | -4.226 | 0.458 | 0.607 | 0.000 | -0.001 | 0.003 |

## O=C(Cc1cccs1)O/N=C/CCl

| atom | x (Å) | y (Å) | z (Å) | Fx (eV/Å) | Fy (eV/Å) | Fz (eV/Å) |
| --- | --- | --- | --- | --- | --- | --- |
| O1 | -1.410 | -0.336 | -2.034 | 0.009 | -0.016 | -0.001 |
| C2 | -1.301 | -0.097 | -0.872 | 0.025 | 0.021 | -0.101 |
| C3 | -1.631 | 1.214 | -0.194 | 1.784 | 0.639 | -3.001 |
| C4 | -0.389 | 2.004 | 0.096 | 0.043 | 0.028 | -0.043 |
| C5 | 0.196 | 2.946 | -0.703 | 0.023 | 0.012 | -0.013 |
| C6 | 1.388 | 3.483 | -0.144 | -0.035 | 0.003 | -0.023 |
| C7 | 1.684 | 2.935 | 1.070 | 0.013 | 0.009 | 0.014 |
| S8 | 0.522 | 1.768 | 1.535 | -0.006 | -0.009 | -0.006 |
| O9 | -0.830 | -0.968 | 0.076 | -0.006 | 0.011 | 0.016 |
| N10 | -0.407 | -2.195 | -0.478 | 0.004 | -0.015 | 0.024 |
| C11 | 0.047 | -2.930 | 0.456 | -0.007 | 0.004 | -0.027 |
| C12 | 0.558 | -4.274 | 0.080 | -0.019 | 0.002 | -0.016 |
| Cl13 | -0.374 | -5.530 | 0.943 | 0.002 | 0.000 | 0.002 |
| H14 | -2.142 | 1.031 | 0.648 | -1.900 | -0.679 | 3.161 |
| H15 | -2.264 | 1.774 | -0.878 | 0.043 | -0.001 | -0.035 |
| H16 | -0.216 | 3.240 | -1.657 | 0.002 | -0.005 | 0.011 |
| H17 | 1.991 | 4.241 | -0.620 | 0.006 | -0.002 | 0.007 |
| H18 | 2.516 | 3.158 | 1.715 | 0.002 | -0.005 | 0.006 |
| H19 | 0.063 | -2.611 | 1.494 | -0.003 | 0.006 | 0.009 |
| H20 | 1.595 | -4.398 | 0.378 | 0.018 | -0.003 | 0.002 |
| H21 | 0.448 | -4.438 | -0.986 | -0.001 | 0.002 | 0.012 |

## CC[C@H](CC=O)[S@@](C)=O

| atom | x (Å) | y (Å) | z (Å) | Fx (eV/Å) | Fy (eV/Å) | Fz (eV/Å) |
| --- | --- | --- | --- | --- | --- | --- |
| C1 | -0.454 | -2.328 | -0.176 | 0.127 | 0.016 | -0.067 |
| C2 | -0.663 | -1.026 | 0.588 | 5.444 | -0.004 | -2.349 |
| C3 | -0.505 | 0.208 | -0.294 | 0.118 | 0.000 | -0.027 |
| C4 | 0.904 | 0.480 | -0.789 | -0.032 | 0.018 | 0.004 |
| C5 | 1.204 | -0.116 | -2.137 | -0.010 | -0.014 | -0.028 |
| O6 | 0.394 | -0.657 | -2.848 | 0.026 | 0.013 | 0.015 |
| S7 | -1.191 | 1.689 | 0.524 | 0.029 | 0.015 | 0.006 |
| C8 | -0.123 | 1.741 | 1.970 | -0.011 | 0.038 | 0.000 |
| O9 | -0.784 | 2.851 | -0.308 | -0.013 | -0.013 | 0.000 |
| H10 | -1.120 | -2.388 | -1.035 | -0.006 | 0.000 | 0.010 |
| H11 | -0.641 | -3.183 | 0.470 | -0.001 | -0.008 | 0.015 |
| H12 | 0.567 | -2.409 | -0.550 | -0.033 | -0.025 | -0.001 |
| H13 | -1.543 | -1.020 | 0.975 | -5.728 | 0.001 | 2.486 |
| H14 | 0.048 | -0.974 | 1.416 | 0.095 | -0.005 | -0.048 |
| H15 | -1.160 | 0.113 | -1.163 | -0.004 | 0.002 | -0.009 |
| H16 | 1.663 | 0.131 | -0.084 | 0.000 | -0.004 | 0.002 |
| H17 | 1.051 | 1.563 | -0.903 | 0.003 | 0.003 | -0.007 |
| H18 | 2.253 | -0.009 | -2.466 | -0.006 | 0.001 | -0.002 |
| H19 | -0.383 | 2.662 | 2.487 | 0.005 | -0.010 | -0.006 |
| H20 | -0.313 | 0.888 | 2.617 | -0.002 | -0.012 | 0.003 |
| H21 | 0.917 | 1.780 | 1.654 | 0.002 | -0.011 | 0.002 |